**Calculated geometry and vibrations (gas phase, Å, at the energy minimum)**

OC/C=C/c1cccc(O)c1, C9H10O2

Frequencies (harmonic, cm-1): 20, 78, 100, 132, 230, 270, 304, 340, 342, 346, 431, 458, 511, 536, 609, 620, 695, 770, 791, 839, 865, 904, 946, 987, 992, 996, 1015, 1059, 1097, 1125, 1175, 1195, 1200, 1205, 1281, 1318, 1336, 1349, 1357, 1382, 1423, 1492, 1514, 1540, 1646, 1656, 1704, 3023, 3095, 3137, 3160, 3172, 3182, 3198, 3215, 3834, 3842
Zero-point energy: 448.8 kJ/mol
Entropy at 298.15 K (vibrations below 60 cm^-1 counted as 60): 422.4 J/(mol K)
Rotational constants (GHz): 2.461, 0.496, 0.424

21
C9H10O2
O -2.9970 -1.2375 2.7663
C 1.0919 0.7071 0.1639
H 2.8711 2.0359 1.1580
C -0.8930 -0.8298 0.0387
C 0.1315 0.0160 -0.5842
C -2.1425 -1.9477 1.8766
C 0.1468 0.1386 -1.9736
H -0.3965 -0.6338 2.0844
C -1.0505 -1.0796 1.3438
H -2.7102 -2.3825 1.0492
H -1.5842 -1.2986 -0.6555
C 2.0367 1.4985 -0.4700
C 2.0495 1.6178 -1.8588
C 1.1011 0.9339 -2.6013
H 1.1036 0.6300 1.2441
H -3.3239 -0.4671 2.2971
H 2.7969 2.2414 -2.3265
H -1.7328 -2.7644 2.4692
H 1.1033 1.0215 -3.6785
H -0.5904 -0.3910 -2.5614
O 2.9885 2.1912 0.2185

OC/C=C\c1cccc(S)c1, C9H10OS

Frequencies (harmonic, cm-1): 48, 88, 124, 149, 152, 196, 226, 263, 286, 377, 416, 428, 466, 492, 609, 666, 693, 709, 760, 811, 885, 912, 940, 945, 958, 990, 999, 1012, 1019, 1079, 1110, 1139, 1189, 1196, 1228, 1273, 1312, 1355, 1358, 1415, 1448, 1458, 1515, 1524, 1614, 1639, 1685, 2714, 3041, 3111, 3143, 3164, 3178, 3186, 3194, 3203, 3842
Zero-point energy: 436.3 kJ/mol
Entropy at 298.15 K (vibrations below 60 cm^-1 counted as 60): 433.4 J/(mol K)
Rotational constants (GHz): 1.282, 0.703, 0.468

21
C9H10OS
H -3.5555 -0.4087 -0.2446
H 0.8477 -0.3199 -3.2127
O -2.2036 -1.5429 -1.3306
H -0.0659 -0.7595 -1.1533
C 0.3719 0.0275 0.7971
C -0.7128 -0.6748 1.4978
C 1.2476 0.8263 1.5396
C 2.4537 1.4088 -0.4647
C -2.4787 -0.5743 -0.3143
C 2.2741 1.5152 0.9089
H -2.6161 -1.4829 1.6940
H 3.2557 1.9451 -0.9537
H -2.4966 -2.3988 -1.0124
H 2.9421 2.1382 1.4866
H -2.0185 0.3476 -0.6630
H -0.4871 -0.9644 2.5182
C -1.9397 -0.9541 1.0322
C 0.5698 -0.0981 -0.5810
S 1.8961 0.4644 -2.9440
H 1.1134 0.9116 2.6096
C 1.6024 0.5938 -1.2099

OCC/C=C\c1cccc(Cl)c1, C10H11ClO

Frequencies (harmonic, cm-1): 42, 68, 85, 118, 159, 197, 235, 254, 290, 337, 407, 423, 450, 468, 499, 576, 668, 691, 720, 752, 807, 856, 884, 916, 934, 959, 992, 994, 1014, 1017, 1103, 1104, 1114, 1123, 1183, 1194, 1221, 1248, 1278, 1305, 1313, 1341, 1363, 1442, 1452, 1453, 1486, 1515, 1528, 1613, 1642, 1702, 3006, 3035, 3051, 3108, 3136, 3158, 3180, 3198, 3210, 3215, 3859
Zero-point energy: 488.6 kJ/mol
Entropy at 298.15 K (vibrations below 60 cm^-1 counted as 60): 448.6 J/(mol K)
Rotational constants (GHz): 1.077, 0.565, 0.391

23
C10H11ClO
C -0.6238 0.5125 1.9989
O -2.4586 1.2258 0.6608
H -0.7707 0.7410 -0.8272
C 2.4658 -0.9863 -2.0478
C 0.1457 0.2639 -1.1439
C 2.0522 0.1997 -2.6446
H 3.3627 -1.4755 -2.4000
H -0.2764 -2.6220 0.5032
H -0.2205 0.5922 3.0120
H -2.6691 0.6693 2.6491
H 0.0553 1.0459 1.3358
C -0.1787 -1.5440 0.5674
H -1.8612 2.2240 2.3783
H -3.3121 1.6606 0.6495
C 0.5759 -0.9178 -0.5337
C 0.8911 0.8034 -2.1830
H 2.6081 0.6446 -3.4561
C -1.9738 1.2062 1.9966
Cl 0.3465 2.2691 -2.9343
H -1.2390 -1.5640 2.3460
C -0.7109 -0.9370 1.6349
H 2.0590 -2.4682 -0.5527
C 1.7324 -1.5435 -1.0093

OCC/C=C/c1cccc(O)c1, C10H12O2

Frequencies (harmonic, cm-1): 22, 56, 81, 114, 168, 228, 253, 311, 331, 335, 362, 397, 450, 463, 508, 536, 606, 621, 697, 764, 782, 832, 875, 887, 896, 925, 973, 980, 996, 1014, 1026, 1094, 1106, 1131, 1178, 1181, 1206, 1218, 1224, 1286, 1324, 1334, 1347, 1349, 1377, 1382, 1430, 1479, 1509, 1520, 1528, 1635, 1666, 1704, 3004, 3037, 3093, 3108, 3138, 3144, 3171, 3184, 3203, 3204, 3801, 3845
Zero-point energy: 524.1 kJ/mol
Entropy at 298.15 K (vibrations below 60 cm^-1 counted as 60): 447.0 J/(mol K)
Rotational constants (GHz): 2.014, 0.399, 0.361

24
C10H12O2
C -0.2273 0.1210 -1.7111
H 0.4914 -1.8226 0.0856
O -1.1098 0.0015 -3.8830
H 1.0848 0.8822 1.3701
H 2.2494 -2.4562 1.7521
O -0.4663 -1.4157 3.4302
C 0.8801 -1.1158 0.8125
H 0.9386 -2.8053 3.7985
H -0.0482 -3.1509 2.3754
H -0.0678 2.7350 0.4372
H -1.1985 3.8466 -1.4591
C -0.2903 2.1790 -0.4634
H 0.0502 -0.9171 -1.8244
H 2.0250 -0.9238 2.6030
H -0.7894 -0.9042 2.6829
C 0.0589 0.8275 -0.5414
C -0.8631 0.7516 -2.7701
C 0.4641 -2.3563 2.9284
C -0.9271 2.8028 -1.5282
C 1.5125 -1.7009 2.0349
C -1.2195 2.0951 -2.6867
C 0.7136 0.1976 0.6135
H -1.7113 2.5797 -3.5207
H -1.5500 0.5492 -4.5361

OCC/C=C\c1cccc(O)c1, C10H12O2

Frequencies (harmonic, cm-1): 46, 82, 97, 127, 178, 234, 268, 287, 376, 385, 408, 435, 462, 473, 520, 536, 601, 678, 714, 748, 765, 812, 861, 898, 904, 923, 971, 988, 1002, 1014, 1017, 1086, 1098, 1108, 1176, 1184, 1202, 1215, 1235, 1285, 1294, 1350, 1352, 1363, 1389, 1424, 1446, 1484, 1494, 1518, 1541, 1644, 1656, 1692, 3016, 3037, 3106, 3115, 3133, 3155, 3177, 3182, 3197, 3214, 3803, 3833
Zero-point energy: 526.4 kJ/mol
Entropy at 298.15 K (vibrations below 60 cm^-1 counted as 60): 436.2 J/(mol K)
Rotational constants (GHz): 1.501, 0.614, 0.466

24
C10H12O2
H 2.9726 0.8881 -0.9433
H -1.1597 0.9232 2.8628
H 2.2895 -1.3141 -1.7986
H 3.4274 0.4795 1.4461
H 1.7078 -1.7189 1.1588
H 0.0239 -1.7280 -2.0902
H 0.0085 -0.0839 1.2301
C -3.1011 0.5773 -0.9535
H -2.0215 -0.3936 -2.5352
C 2.9786 -0.2947 0.8276
H 3.7825 -0.9397 0.4601
C -1.9998 -0.0664 -1.5047
C -0.8523 -0.2855 -0.7373
O -1.9914 1.1593 2.4452
O 2.1131 -1.0235 1.6848
H 1.5023 1.0455 0.0138
C 1.6022 -0.7073 -1.2172
H -3.9404 1.4896 0.8162
C 0.2941 -0.9644 -1.3689
C -1.9588 0.7566 1.1422
H -3.9804 0.7495 -1.5580
C -3.0896 0.9969 0.3699
C 2.2401 0.3333 -0.3508
C -0.8478 0.1212 0.6003